Bonds broken and formed, computed (isolated molecules, 298.15 K, bond dissociation enthalpies in kcal/mol, machine-learned potential, ±0.6 kcal/mol):

CC(=O)Nc1cc(C(C)=O)on1 + ClCl -> CC(=O)Cl + CC(=O)Nc1cc(Cl)on1; broken C-C in CC(=O)Nc1cc(C(C)=O)on1 102.9, Cl-Cl in ClCl 57.8; formed C-Cl in CC(=O)Cl 84.2, C-Cl in CC(=O)Nc1cc(Cl)on1 99.6; ΔH 160.7 - 183.8 = -23.1 kcal/mol